## Bond dissociation enthalpy by substituent (calculated, isolated molecules, 298.15 K, from a machine-learned potential, ±0.5 kcal/mol)

substituent	molecule	product	bond dissociation enthalpy (kcal/mol)
4-pyridyl	CCC(N)c1ccncc1	[CH2]C + N[CH]c1ccncc1	70.0
carbamoyl	CCC(N)C(N)=O	[CH2]C + N[CH]C(N)=O	72.4
cyano	CCC(N)C#N	[CH2]C + N#C[CH]N	74.2
trimethylsilyl	CCC(N)[Si](C)(C)C	[CH2]C + C[Si](C)(C)[CH]N	75.0
chloromethyl	CCC(N)CCl	[CH2]C + N[CH]CCl	79.8
H	CCCN	[CH2]C + [CH2]N	81.5
methyl	CCC(C)N	[CH2]C + C[CH]N	81.9
methoxymethyl	CCC(N)COC	[CH2]C + COC[CH]N	82.3
propargyl	C#CCC(N)CC	C#CC[CH]N + [CH2]C	82.9
hydroxy	CCC(N)O	[CH2]C + N[CH]O	86.1

substituent	molecule	product	bond dissociation enthalpy (kcal/mol)
bromo	CC(C)N1CCC(Br)CC1=O	CC(C)N1CCC(Br)[CH]C1=O + [H]	92.3
phenyl	CC(C)N1CCC(c2ccccc2)CC1=O	CC(C)N1CCC(c2ccccc2)[CH]C1=O + [H]	93.5
formyl	CC(C)N1CCC(C=O)CC1=O	CC(C)N1CCC(C=O)[CH]C1=O + [H]	93.6
benzyl	CC(C)N1CCC(Cc2ccccc2)CC1=O	CC(C)N1CCC(Cc2ccccc2)[CH]C1=O + [H]	93.7
ethyl	CCC1CCN(C(C)C)C(=O)C1	CCC1[CH]C(=O)N(C(C)C)CC1 + [H]	93.9
aminomethyl	CC(C)N1CCC(CN)CC1=O	CC(C)N1CCC(CN)[CH]C1=O + [H]	94.1
methyl	CC1CCN(C(C)C)C(=O)C1	CC1[CH]C(=O)N(C(C)C)CC1 + [H]	94.1
methylsulfonyl	CC(C)N1CCC(S(C)(=O)=O)CC1=O	CC(C)N1CCC(S(C)(=O)=O)[CH]C1=O + [H]	94.1
carboxy	CC(C)N1CCC(C(=O)O)CC1=O	CC(C)N1CCC(C(=O)O)[CH]C1=O + [H]	94.1
acetamido	CC(=O)NC1CCN(C(C)C)C(=O)C1	CC(=O)NC1[CH]C(=O)N(C(C)C)CC1 + [H]	94.3
ethynyl	C#CC1CCN(C(C)C)C(=O)C1	C#CC1[CH]C(=O)N(C(C)C)CC1 + [H]	95.0
acetoxy	CC(=O)OC1CCN(C(C)C)C(=O)C1	CC(=O)OC1[CH]C(=O)N(C(C)C)CC1 + [H]	95.4